## Conformers (computed, isolated molecules, atoms numbered as in the SMILES, hydrogens last, ±0.004 eV)

### CCOC#C[C@@]12SC[C@]1(O)[C@@H](Br)CO[C@H]2Cl

| conformer | shape | ΔE (eV) |
| --- | --- | --- |
| 1 | C1-C2-O3-C4 -67°; C8-C9-O10-H24 74° | 0.000 |
| 2 | C1-C2-O3-C4 65°; C8-C9-O10-H24 74° | 0.001 |
| 3 | C1-C2-O3-C4 178°; C8-C9-O10-H24 74° | 0.024 |
| 4 | C1-C2-O3-C4 66°; C8-C9-O10-H24 -87° | 0.041 |
| 5 | C1-C2-O3-C4 -179°; C8-C9-O10-H24 -87° | 0.070 |

### OB(O)C(O)(O)Cc1ccc(C(F)(F)F)cc1

| conformer | shape | ΔE (eV) |
| --- | --- | --- |
| 1 | H18-O1-B2-O3 0°; O1-B2-O3-H19 -169°; O1-B2-C4-O5 17°; B2-C4-O5-H20 20°; B2-C4-O6-H21 -175° | 0.000 |
| 2 | H18-O1-B2-O3 177°; O1-B2-O3-H19 174°; O1-B2-C4-O5 -158°; B2-C4-O5-H20 -176°; B2-C4-O6-H21 -56°; hydrogen bond O3-H···O5 2.22 Å | 0.012 |
| 3 | H18-O1-B2-O3 179°; O1-B2-O3-H19 0°; O1-B2-C4-O5 136°; B2-C4-O5-H20 23°; B2-C4-O6-H21 90° | 0.033 |
| 4 | H18-O1-B2-O3 -1°; O1-B2-O3-H19 1°; O1-B2-C4-O5 -99°; B2-C4-O5-H20 171°; B2-C4-O6-H21 -34°; hydrogen bond O6-H···O1 2.25 Å | 0.143 |
| 5 | H18-O1-B2-O3 1°; O1-B2-O3-H19 -1°; O1-B2-C4-O5 138°; B2-C4-O5-H20 174°; B2-C4-O6-H21 -58° | 0.265 |

### N#CC[C@@](N)(Br)C#N

| conformer | shape | ΔE (eV) |
| --- | --- | --- |
| 1 | C2-C3-C4-N5 -55°; C3-C4-N5-H11 59° | 0.000 |
| 2 | C2-C3-C4-N5 178°; C3-C4-N5-H11 63° | 0.093 |
| 3 | C2-C3-C4-N5 59°; C3-C4-N5-H11 -180° | 0.136 |
| 4 | C2-C3-C4-N5 -180°; C3-C4-N5-H11 175° | 0.209 |
| 5 | C2-C3-C4-N5 56°; C3-C4-N5-H11 -70° | 0.214 |

### Cc1ccc(-c2cc(S)n[nH]2)cc1

| conformer | shape | ΔE (eV) |
| --- | --- | --- |
| 1 | C4-C5-C6-C7 149°; C7-C8-S9-H20 -180° | 0.000 |
| 2 | C4-C5-C6-C7 31°; C7-C8-S9-H20 1° | 0.034 |

### NN[C@@H]1CCC[C@H](OCC2CCCC2)NCC1

| conformer | shape | ΔE (eV) |
| --- | --- | --- |
| 1 | H18-N1-N2-C3 -85°; N1-N2-C3-C4 -64°; C6-C7-O8-C9 167°; C7-O8-C9-C10 177°; O8-C9-C10-C11 177° | 0.000 |
| 2 | H18-N1-N2-C3 -84°; N1-N2-C3-C4 -63°; C6-C7-O8-C9 168°; C7-O8-C9-C10 180°; O8-C9-C10-C11 -61° | 0.010 |
| 3 | H18-N1-N2-C3 88°; N1-N2-C3-C4 -74°; C6-C7-O8-C9 172°; C7-O8-C9-C10 -173°; O8-C9-C10-C11 -178° | 0.012 |
| 4 | H18-N1-N2-C3 88°; N1-N2-C3-C4 -75°; C6-C7-O8-C9 63°; C7-O8-C9-C10 168°; O8-C9-C10-C11 -179° | 0.068 |
| 5 | H18-N1-N2-C3 84°; N1-N2-C3-C4 -167°; C6-C7-O8-C9 173°; C7-O8-C9-C10 -74°; O8-C9-C10-C11 83° | 0.069 |

### CC(C)[C@@H]1CCC[C@@H](C=O)N1

| conformer | shape | ΔE (eV) |
| --- | --- | --- |
| 1 | C1-C2-C4-C5 -57°; C7-C8-C9-O10 138°; C2 on C4 equatorial; C9 on C8 axial | 0.000 |
| 2 | C1-C2-C4-C5 -57°; C7-C8-C9-O10 -19°; C2 on C4 equatorial; C9 on C8 axial | 0.042 |
| 3 | C1-C2-C4-C5 56°; C7-C8-C9-O10 113°; hydrogen bond N11-H···O10 2.19 Å | 0.178 |
| 4 | C1-C2-C4-C5 74°; C7-C8-C9-O10 -11° | 0.206 |
| 5 | C1-C2-C4-C5 -178°; C7-C8-C9-O10 136° | 0.218 |